# Heats of reaction (calculated, isolated molecules, 298.15 K, machine-learned potential, ±0.02 eV)

reaction	type	heat of reaction (eV)
CN=C(C)S + ClCl -> CC(S)=NCCl + Cl	chlorination of a saturated carbon	-1.216
CN=C(C)S + ClCl -> CN=C(S)CCl + Cl	chlorination of a saturated carbon	-0.916
CN=C(C)S + C -> CC + CN=CS	exchange of groups with methane	0.370
CN=C(C)S + [H][H] -> CNC(C)S	hydrogenation of the C=N bond	-0.738
CN=C(C)S(C)(=O)=O + [H][H] -> CNC(C)S(C)(=O)=O	hydrogenation of the C=N bond	-1.050
CN=C(C)S(C)(=O)=O + ClCl -> CC(=NCCl)S(C)(=O)=O + Cl	chlorination of a saturated carbon	-1.164
CN=C(C)S(C)(=O)=O + ClCl -> CN=C(CCl)S(C)(=O)=O + Cl	chlorination of a saturated carbon	-1.012
CN=C(C)S(C)(=O)=O + C -> CC + CN=CS(C)(=O)=O	exchange of groups with methane	0.345
CN=C(C)SC + C -> CC + CN=CSC	exchange of groups with methane	0.255
CN=C(C)SC + ClCl -> CN=C(CCl)SC + Cl	chlorination of a saturated carbon	-1.058
CN=C(C)SC + [H][H] -> CNC(C)SC	hydrogenation of the C=N bond	-0.700
CN=C(C)SC + OO -> CN=C(C)S(C)=O + O	oxidation of the sulfur atom with hydrogen peroxide	-1.980